## Computed geometry (gas phase, Å, at the energy minimum)

### C[C@@H]1CO[C@@H](C(=O)OC2CCC2)C1, C10H16O3

29
C10H16O3
H 3.10 1.91 -3.19
O 1.29 -0.72 -0.71
H 3.97 -0.27 -2.26
C -2.04 -0.14 1.42
O -1.77 -2.23 0.28
C -0.50 -1.67 0.49
H -2.84 -0.40 3.41
H 1.49 -0.27 -2.71
H 0.21 -2.48 0.67
H -0.67 -1.32 2.60
H 3.63 0.32 -0.61
H -3.38 -1.00 -0.08
C -0.66 -0.73 1.69
H 1.47 1.91 -0.58
C 3.32 0.35 -1.66
C -2.75 0.38 2.66
H -3.75 0.74 2.42
H 3.63 2.60 -1.64
C 3.04 1.81 -2.11
C -2.77 -1.32 0.76
O -0.77 -0.40 -1.55
H -2.19 1.21 3.10
H 0.13 0.01 1.76
C 1.58 1.63 -1.63
H -1.94 0.66 0.69
H 0.77 2.06 -2.21
H -3.40 -1.86 1.47
C 1.81 0.12 -1.74
C -0.04 -0.88 -0.72

Rotational constants (GHz): 1.787, 0.406, 0.380

### C[C@@H]1CO[C@@H](Cc2cn[nH]n2)[C@@H]2CC[C@@H](C(F)F)C[C@H]21, C14H21F2N3O

41
C14H21F2N3O
H -0.15 2.34 0.41
N 1.62 -0.47 4.27
C -1.82 0.59 -0.92
H 3.70 -0.84 0.75
F -4.38 -0.03 -2.03
H 0.05 -0.13 0.96
C 0.36 -0.33 -0.08
H -4.15 -0.75 -0.19
H 2.56 -2.15 0.42
H -1.91 -2.87 -0.71
N 1.27 -1.71 3.98
H -2.15 0.82 0.10
H 0.15 4.16 -1.33
H -1.39 3.31 -1.51
C 2.64 -1.12 0.79
C 2.16 -1.09 2.20
F -4.19 -2.16 -1.58
N 1.56 -2.14 2.76
C -0.30 0.71 -0.98
H 2.08 1.96 -1.62
H -2.02 -1.02 -2.34
C -0.31 3.19 -1.56
H 2.59 0.94 3.05
H 0.35 -2.47 0.22
C 2.20 -0.05 3.15
C -3.77 -0.93 -1.19
H 2.10 3.08 -0.25
H -2.29 1.31 -1.59
C -2.27 -0.82 -1.29
H 0.82 -2.30 4.65
C -0.09 -1.74 -0.45
C 1.71 2.12 -0.60
H -0.05 2.94 -2.59
O 2.26 1.14 0.26
H 0.27 -1.98 -1.46
C -1.60 -1.87 -0.41
H -1.94 -1.73 0.62
C 0.19 2.11 -0.61
H 2.22 -0.35 -1.16
C 1.88 -0.18 -0.13
H 0.02 0.51 -2.01

Rotational constants (GHz): 0.469, 0.213, 0.167

### C[C@@H]1CO[C@@H](OC(F)(F)F)C[C@@H]2SCN[C@H]12, C9H14F3NO2S

30
C9H14F3NO2S
C 0.64 0.57 1.38
C 2.45 0.76 2.88
F 2.50 -0.56 3.09
H 0.73 1.92 -0.26
C -1.28 1.18 -0.19
C -1.16 -0.08 -1.12
S -2.61 0.78 0.99
H -1.62 2.02 -0.81
H -0.12 -2.26 -2.46
H -0.18 2.50 1.11
H 0.09 0.43 2.30
H -0.30 -0.94 -3.62
H -3.30 -1.54 0.89
H 1.31 -1.46 -3.13
C 0.00 1.62 0.49
O 0.73 -0.69 0.81
H 0.60 0.66 -2.01
C 1.24 -0.76 -0.52
C -2.95 -0.83 0.15
O 1.96 1.09 1.68
H -1.79 0.13 -1.99
H 2.18 -0.21 -0.59
C 0.26 -0.30 -1.63
F 3.68 1.24 2.96
C 0.29 -1.30 -2.78
H -1.10 -1.55 0.25
H 1.47 -1.81 -0.66
N -1.73 -1.25 -0.47
F 1.73 1.28 3.88
H -3.73 -0.66 -0.60

Rotational constants (GHz): 0.796, 0.310, 0.258

### C[C@@H]1CO[C@@H](OC(F)(F)F)C[C@H]2SCN[C@@H]12, C9H14F3NO2S

30
C9H14F3NO2S
H -1.33 1.33 -1.39
H -0.67 3.19 0.18
C -3.39 -0.22 -0.90
N -2.54 0.45 0.03
H 1.89 1.42 0.68
C 1.20 1.21 -0.14
C -0.84 -0.77 -1.26
C 1.48 -1.17 -0.36
C -0.60 2.46 0.98
F 3.45 -1.59 2.51
H -0.00 -2.67 -0.71
H -0.19 0.38 1.26
C 0.02 -1.64 -0.36
H 1.24 2.03 -0.84
H 0.13 2.80 1.70
H -4.27 -0.63 -0.42
O 1.93 -1.29 1.01
F 3.94 -0.33 0.84
O 1.69 0.09 -0.88
H -2.44 -0.12 0.86
C 3.25 -1.41 1.21
F 3.77 -2.45 0.56
H -0.32 -0.57 -2.20
H -1.57 2.41 1.47
S -2.42 -1.59 -1.66
H -0.37 -1.65 0.65
H 2.10 -1.83 -0.97
H -3.70 0.47 -1.69
C -0.21 1.09 0.43
C -1.23 0.59 -0.60

Rotational constants (GHz): 0.902, 0.275, 0.237